# Computed bond dissociation enthalpies (gas phase, 298.15 K, ±0.5 kcal/mol)

## COc1ncc(C(C)=O)cn1

bond: radicals formed; bond dissociation enthalpy (kcal/mol)
- C-O: C[O] + CC(=O)c1cn[c]nc1; 109.0
- C-H: COc1n[c]c(C(C)=O)cn1 + [H]; 105.4
- C-C: COc1nc[c]cn1 + C[C]=O; 100.6
- C-H: [CH2]Oc1ncc(C(C)=O)cn1 + [H]; 99.1
- C-H: [CH2]C(=O)c1cnc(OC)nc1 + [H]; 96.7
- C-C: COc1ncc([C]=O)cn1 + [CH3]; 85.4
- C-O: [CH3] + CC(=O)c1cnc([O])nc1; 81.7

## COc1ncc(C2CC2)cn1

- C-C: COc1nc[c]cn1 + [CH]1CC1; 115.2
- C-H: COc1ncc(C2[CH]C2)cn1 + [H]; 109.0
- C-O: C[O] + [c]1ncc(C2CC2)cn1; 107.1
- C-H: COc1n[c]c(C2CC2)cn1 + [H]; 106.4
- C-H: [CH2]Oc1ncc(C2CC2)cn1 + [H]; 98.6
- C-H: COc1ncc([C]2CC2)cn1 + [H]; 98.3
- C-O: [CH3] + [O]c1ncc(C2CC2)cn1; 75.7